Reaction thermochemistry, computed (isolated molecules, 298.15 K, ±3 kJ/mol):

reaction: heat of reaction (kJ/mol)
CN(C)C1C=CNC=C1 + hydrogen chloride (Cl) -> CN(C)C1C=CNC(Cl)C1: -46
CN(C)C1C=CNC=C1 + water (O) -> CN(C)C1C=CNC(O)C1: -47
CN(C)C1C=CNC=C1 + hydrogen bromide (Br) -> CN(C)C1C=CNCC1Br: -34
CN(C)C1C=CNC=C1 + chlorine (ClCl) -> CN(C)C1(Cl)C=CNC=C1 + hydrogen chloride (Cl): -141
CN(C)C1C=CNC=C1 + water (O) -> CN(C)C1C=CNCC1O: -18
CN(C)C1C=CNC=C1 + hydrogen bromide (Br) -> CN(C)C1C=CNC(Br)C1: -57
CN(C)C1C=CNC=C1 + hydrogen chloride (Cl) -> CN(C)C1C=CNCC1Cl: -28
CN(C)C1C=CNC=C1 + hydrogen ([H][H]) -> CN(C)C1C=CNCC1: -85
Fc1cc2cccc(Br)c2[nH]1 + chlorine (ClCl) -> Fc1cc2ccc(Cl)c(Br)c2[nH]1 + hydrogen chloride (Cl): -114
Fc1cc2cccc(Br)c2[nH]1 + nitric acid (O[N+](=O)[O-]) -> O=[N+]([O-])c1c(F)[nH]c2c(Br)cccc12 + water (O): -110
Fc1cc2cccc(Br)c2[nH]1 + nitric acid (O[N+](=O)[O-]) -> O=[N+]([O-])c1ccc2cc(F)[nH]c2c1Br + water (O): -103
Fc1cc2cccc(Br)c2[nH]1 + chlorine (ClCl) -> Fc1cc2cc(Cl)cc(Br)c2[nH]1 + hydrogen chloride (Cl): -119
Fc1cc2cccc(Br)c2[nH]1 + hydrogen chloride (Cl) -> Fc1cc2cccc(Cl)c2[nH]1 + hydrogen bromide (Br): 6
COC1CC(=O)N(C#N)C1 + chlorine (ClCl) -> COC1(Cl)CC(=O)N(C#N)C1 + hydrogen chloride (Cl): -134
COC1CC(=O)N(C#N)C1 + chlorine (ClCl) -> COC1CN(C#N)C(=O)C1Cl + hydrogen chloride (Cl): -106
COC1CC(=O)N(C#N)C1 + water (O) -> COC1CC(=O)N(C(N)=O)C1: -160
COC(=O)COC(=O)C(N)c1ccccc1 + chlorine (ClCl) -> COC(=O)C(Cl)OC(=O)C(N)c1ccccc1 + hydrogen chloride (Cl): -99
COC(=O)COC(=O)C(N)c1ccccc1 + methane (C) -> COC(=O)C(N)c1ccccc1 + methyl acetate (COC(C)=O): 9
COC(=O)COC(=O)C(N)c1ccccc1 + water (O) -> COC(=O)CO + NC(C(=O)O)c1ccccc1: 9
COC(=O)COC(=O)C(N)c1ccccc1 + nitric acid (O[N+](=O)[O-]) -> COC(=O)COC(=O)C(N)c1cccc([N+](=O)[O-])c1 + water (O): -127
COC(=O)COC(=O)C(N)c1ccccc1 + chlorine (ClCl) -> COC(=O)COC(=O)C(N)c1ccccc1Cl + hydrogen chloride (Cl): -121
COC(=O)COC(=O)C(N)c1ccccc1 + chlorine (ClCl) -> NC(C(=O)OCC(=O)OCCl)c1ccccc1 + hydrogen chloride (Cl): -115
COC(=O)COC(=O)C(N)c1ccccc1 + nitric acid (O[N+](=O)[O-]) -> COC(=O)COC(=O)C(N)c1ccc([N+](=O)[O-])cc1 + water (O): -127
COC(=O)COC(=O)C(N)c1ccccc1 + chlorine (ClCl) -> COC(=O)COC(=O)C(N)c1ccc(Cl)cc1 + hydrogen chloride (Cl): -122
COCc1nccc(Cc2ccccc2)n1 + methane (C) -> dimethyl ether (COC) + Cc1nccc(Cc2ccccc2)n1: 10
COCc1nccc(Cc2ccccc2)n1 + chlorine (ClCl) -> COCc1nccc(Cc2cccc(Cl)c2)n1 + hydrogen chloride (Cl): -123
COCc1nccc(Cc2ccccc2)n1 + chlorine (ClCl) -> COCc1nccc(C(Cl)c2ccccc2)n1 + hydrogen chloride (Cl): -116
COCc1nccc(Cc2ccccc2)n1 + nitric acid (O[N+](=O)[O-]) -> COCc1nc(Cc2ccccc2)cc([N+](=O)[O-])n1 + water (O): -113
COCc1nccc(Cc2ccccc2)n1 + chlorine (ClCl) -> COCc1nccc(Cc2ccc(Cl)cc2)n1 + hydrogen chloride (Cl): -125
COCc1nccc(Cc2ccccc2)n1 + chlorine (ClCl) -> ClCOCc1nccc(Cc2ccccc2)n1 + hydrogen chloride (Cl): -139
COCc1nccc(Cc2ccccc2)n1 + nitric acid (O[N+](=O)[O-]) -> COCc1nccc(Cc2cccc([N+](=O)[O-])c2)n1 + water (O): -128
Oc1ncc(Cl)nn1 + chlorine (ClCl) -> Oc1nnc(Cl)c(Cl)n1 + hydrogen chloride (Cl): -119
Oc1ncc(Cl)nn1 + nitric acid (O[N+](=O)[O-]) -> O=[N+]([O-])c1nc(O)nnc1Cl + water (O): -81